## Computed reaction enthalpies from bond strengths (isolated molecules, 298.15 K, bond dissociation enthalpies in kJ/mol, ±2 kJ/mol)

NCC1CCOC1=O + chloromethane (CCl) → ethylamine (CCN) + O=C1OCCC1Cl: ΔH 19.0 kJ/mol
  broken: C-C in NCC1CCOC1=O 332.6, C-Cl in chloromethane (CCl) 349.7
  formed: C-C in ethylamine (CCN) 345.1, C-Cl in O=C1OCCC1Cl 318.2